Isomers, computed (isolated molecules, 298.15 K)

C9H7FO2 (±2 kJ/mol)

isomer,ΔH relative to the lowest isomer listed (kJ/mol)
C=C/C=C(\F)C(=O)c1ccco1,214
O=C[C@H]1O[C@@H]1c1ccc(F)cc1,178
O=C(c1ccc(F)cc1)[C@H]1CO1,175
C=C/C=C(/C(=O)F)c1ccco1,146
O=C1OC[C@H]1c1ccc(F)cc1,77
O=CCC(=O)c1ccc(F)cc1,70
O=C(O)/C=C/c1ccc(F)cc1,15
O=C(F)CC(=O)c1ccccc1,0

C4H7BrO2Si (±0.8 kJ/mol)

isomer,ΔH relative to the lowest isomer listed (kJ/mol)
O=C(/C=C\Br)OC[SiH3],12
O=C(/C=C/Br)OC[SiH3],0

C21H37NO2 (±4 kJ/mol)

isomer,ΔH relative to the lowest isomer listed (kJ/mol)
C=C[C@H]1[C@H]2CC[C@H](C[C@H](O)OC)C[C@@H]2C[C@]2(CN)CCCCC[C@@H]12,141
C[C@]1(C(=O)O)CCCC[C@@H]1CNC1CC[C@H]2CCCCC[C@@H]2CC1,0